Reaction enthalpies from bond strengths (computed, gas phase, 298.15 K, bond dissociation enthalpies in kJ/mol, from a machine-learned potential, ±2 kJ/mol):

COCNC(=O)CS(C)(=O)=O + S → CS(=O)(=O)CS + COCNC=O; broken C-C in COCNC(=O)CS(C)(=O)=O 379.1, S-H in S 380.5; formed C-S in CS(=O)(=O)CS 322.5, C-H in COCNC=O 386.6; ΔH 759.6 - 709.1 = 50.5 kJ/mol